Enthalpies of isomers (calculated, gas phase, 298.15 K):

C6H15N3 (±0.19 kcal/mol)

isomer: ΔH relative to the lowest isomer listed (kcal/mol)
NN[C@H]1CCCC[C@@H]1N: 0.0
NN[C@H]1CCCC[C@H]1N: 1.3

C5H11N3O (±0.19 kcal/mol)

CC(=O)NC/N=C/CN: 0.0
CC(=O)NC/N=C\CN: 3.1

C16H22N4O2 (±0.3 kcal/mol)

C=C[C@H](NC1(C=C)CCC1)[C@@H]1C[C@H](C(=O)OC)c2nn[nH]c21: 0.0
C=C[C@H](NC1(C=C)CCC1)[C@H]1C[C@@H](C(=O)OC)c2nn[nH]c21: 0.6
C=C[C@H](NC1(C=C)CCC1)[C@@H]1C[C@@H](C(=O)OC)c2nn[nH]c21: 0.9
C=C[C@H](NC1(C=C)CCC1)[C@H]1C[C@H](C(=O)OC)c2nn[nH]c21: 1.7

C16H24N2O2S2 (±0.3 kcal/mol)

O=C(NC1CCCCC1)[C@H]1CCC[C@](S)(C#C/C=N/O)CS1: 0.0
O=C(NC1CCCCC1)[C@H]1CCC[C@@](S)(C#C/C=N\O)CS1: 1.3
O=C(NC1CCCCC1)[C@H]1CCC[C@@](S)(C#C/C=N/O)CS1: 1.4
O=C(NC1CCCCC1)[C@H]1CCC[C@](S)(C#C/C=N\O)CS1: 1.7

C5H8FNO2 (±0.19 kcal/mol)

N#CCC[C@H](O)[C@@H](O)F: 0.0
N#CCC[C@H](O)[C@H](O)F: 0.9

C7H11NO3 (±0.2 kcal/mol)

CN(C)[C@H]1C[C@@H](C=O)OC1=O: 0.0
CN(C)[C@H]1C[C@H](C=O)OC1=O: 1.7

C15H14ClN (±0.7 kcal/mol)

Nc1ccc(-c2cccc(/C=C/CCl)c2)cc1: 0.0
NC/C=C/c1cccc(-c2ccc(Cl)cc2)c1: 5.9

C10H11ClF2O2 (±0.2 kcal/mol)

O[C@H](CC(F)F)[C@H](O)c1ccc(Cl)cc1: 0.0
O[C@@H](CC(F)F)[C@H](O)c1ccc(Cl)cc1: 1.3